Isomers, computed (gas phase, 298.15 K, ±1.8 kJ/mol):

C7H12N2O3:

| isomer | relative enthalpy (kJ/mol) |
| --- | --- |
| CC(=O)C[C@@H](CNC(C)=O)N=O | 238.5 |
| CC(=O)CC[C@@H](N=O)NC(C)=O | 233.0 |
| CC(=O)CN(C=O)CNC(C)=O | 12.1 |
| CC(=O)NC[C@@H](C=O)NC(C)=O | 0.0 |

C17H26N2O2:

| isomer | relative enthalpy (kJ/mol) |
| --- | --- |
| CCOCN(c1ccc(/C=N\O)cc1C(C)(C)C)C1CC1 | 20.5 |
| CCOCN(c1ccc(/C=N/O)cc1C(C)(C)C)C1CC1 | 0.0 |